Reaction enthalpies from bond strengths (calculated, gas phase, 298.15 K, bond dissociation enthalpies in kJ/mol, machine-learned potential, ±2 kJ/mol)

CC(C)C1CCCC(N(C)C)C1 + bromine (BrBr) -> CC(Br)C1CCCC(N(C)C)C1 + bromomethane (CBr): ΔH -37 kJ/mol
  broken: C-C in CC(C)C1CCCC(N(C)C)C1 364, Br-Br in bromine (BrBr) 192
  formed: C-Br in CC(Br)C1CCCC(N(C)C)C1 299, C-Br in bromomethane (CBr) 294